**Bond lengths and angles, calculated (isolated molecules, atoms numbered as in the SMILES, hydrogens last)**

O=C[C@@H]1CCC[C@H](Br)O1:

bond: length (Å)
- O1=C2: 1.205
- C2-C3: 1.524
- C3-C4: 1.517
- C4-C5: 1.522
- C5-C6: 1.521
- C6-C7: 1.514
- C7-Br8: 2.006
- C7-O9: 1.379
- O9-C3: 1.431

angle: value (degrees)
- O1-C2-C3: 122.8
- C2-C3-C4: 113.6
- C2-C3-O9: 110.7
- C4-C3-O9: 113.8
- C3-C4-C5: 110.8
- C4-C5-C6: 108.8
- C5-C6-C7: 111.1
- C6-C7-Br8: 108.4
- C6-C7-O9: 114.6
- Br8-C7-O9: 111.4
- C7-O9-C3: 117.0

O=C[C@@H]1CCC[C@H](C(F)(F)F)O1:

bond: length (Å)
- O1=C2: 1.205
- C2-C3: 1.512
- C3-C4: 1.519
- C4-C5: 1.523
- C5-C6: 1.526
- C6-C7: 1.520
- C7-C8: 1.516
- C8-F9: 1.332
- C8-F10: 1.332
- C8-F11: 1.340
- C7-O12: 1.410
- O12-C3: 1.418

angle: value (degrees)
- O1-C2-C3: 122.6
- C2-C3-C4: 112.6
- C2-C3-O12: 106.2
- C4-C3-O12: 111.7
- C3-C4-C5: 109.4
- C4-C5-C6: 110.1
- C5-C6-C7: 109.4
- C6-C7-C8: 112.3
- C6-C7-O12: 112.0
- C8-C7-O12: 106.0
- C7-C8-F9: 111.6
- C7-C8-F10: 112.2
- C7-C8-F11: 109.9
- F9-C8-F10: 107.7

O=C[C@@H]1CCC[C@@H](C2CC2)O1:

bond: length (Å)
- O1=C2: 1.204
- C2-C3: 1.517
- C3-C4: 1.530
- C4-C5: 1.524
- C5-C6: 1.524
- C6-C7: 1.520
- C7-C8: 1.494
- C8-C9: 1.498
- C9-C10: 1.504
- C7-O11: 1.435
- O11-C3: 1.403
- C10-C8: 1.503

angle: value (degrees)
- O1-C2-C3: 125.7
- C2-C3-C4: 110.4
- C2-C3-O11: 113.6
- C4-C3-O11: 112.8
- C3-C4-C5: 110.4
- C4-C5-C6: 109.4
- C5-C6-C7: 110.3
- C6-C7-C8: 113.0
- C6-C7-O11: 110.6
- C8-C7-O11: 106.7
- C7-C8-C9: 118.5
- C7-C8-C10: 118.1
- C9-C8-C10: 60.1
- C8-C9-C10: 60.1

O=C[C@@H]1CCC[C@@H](C=O)O1:

bond: length (Å)
- O1=C2: 1.205
- C2-C3: 1.512
- C3-C4: 1.520
- C4-C5: 1.523
- C5-C6: 1.525
- C6-C7: 1.520
- C7-C8: 1.521
- C8=O9: 1.205
- C7-O10: 1.421
- O10-C3: 1.421

angle: value (degrees)
- O1-C2-C3: 122.8
- C2-C3-C4: 112.2
- C2-C3-O10: 106.1
- C4-C3-O10: 112.0
- C3-C4-C5: 109.2
- C4-C5-C6: 109.8
- C5-C6-C7: 110.9
- C6-C7-C8: 113.3
- C6-C7-O10: 113.1
- C8-C7-O10: 109.2
- C7-C8-O9: 124.2
- C7-O10-C3: 112.7

O=C[C@@H]1CCC[C@H](C=O)O1:

bond: length (Å)
- O1=C2: 1.205
- C2-C3: 1.511
- C3-C4: 1.521
- C4-C5: 1.524
- C5-C6: 1.524
- C6-C7: 1.521
- C7-C8: 1.511
- C8=O9: 1.205
- C7-O10: 1.417
- O10-C3: 1.417

angle: value (degrees)
- O1-C2-C3: 122.8
- C2-C3-C4: 112.2
- C2-C3-O10: 106.5
- C4-C3-O10: 111.9
- C3-C4-C5: 109.6
- C4-C5-C6: 109.9
- C5-C6-C7: 109.7
- C6-C7-C8: 112.1
- C6-C7-O10: 111.8
- C8-C7-O10: 106.5
- C7-C8-O9: 122.8
- C7-O10-C3: 111.8

O=C[C@@H]1CCC[C@@H](Cc2ccccc2)O1:

bond: length (Å)
- O1=C2: 1.206
- C2-C3: 1.521
- C3-C4: 1.520
- C4-C5: 1.524
- C5-C6: 1.525
- C6-C7: 1.518
- C7-C8: 1.520
- C8-C9: 1.504
- C9:C10: 1.395
- C10:C11: 1.391
- C11:C12: 1.390
- C12:C13: 1.391
- C13:C14: 1.390
- C7-O15: 1.428
- O15-C3: 1.417
- C14:C9: 1.395

angle: value (degrees)
- O1-C2-C3: 124.3
- C2-C3-C4: 113.5
- C2-C3-O15: 109.3
- C4-C3-O15: 112.9
- C3-C4-C5: 110.8
- C4-C5-C6: 110.0
- C5-C6-C7: 109.7
- C6-C7-C8: 113.5
- C6-C7-O15: 110.4
- C8-C7-O15: 106.5
- C7-C8-C9: 112.7
- C8-C9-C10: 120.2
- C8-C9-C14: 121.1
- C10-C9-C14: 118.6